Conformers of C=C(CO/C=C/B(O)O)c1ccncc1 (calculated, isolated molecules, atoms numbered as in the SMILES, hydrogens last, machine-learned potential, ±0.1 kcal/mol)

| conformer | shape | relative energy (kcal/mol) |
| --- | --- | --- |
| 1 | C1-C2-C3-O4 -102°; C2-C3-O4-C5 -178°; C3-O4-C5-C6 0°; C5-C6-B7-O8 180°; C6-B7-O8-H22 0° | 0.00 |
| 2 | C1-C2-C3-O4 -12°; C2-C3-O4-C5 -80°; C3-O4-C5-C6 4°; C5-C6-B7-O8 -179°; C6-B7-O8-H22 0° | 0.31 |
| 3 | C1-C2-C3-O4 -130°; C2-C3-O4-C5 67°; C3-O4-C5-C6 -175°; C5-C6-B7-O8 1°; C6-B7-O8-H22 -180° | 1.04 |